Deprotonation enthalpy by substituent (calculated, gas phase, 298.15 K, ±0.4 kcal/mol):

substituent,molecule,product,deprotonation enthalpy (kcal/mol)
carboxymethyl,O=CC(Br)CCC(=O)O,O=C[C-](Br)CCC(=O)O,334.4
4-(trifluoromethyl)phenyl,O=CC(Br)Cc1ccc(C(F)(F)F)cc1,O=C[C-](Br)Cc1ccc(C(F)(F)F)cc1,343.1
4-chlorophenyl,O=CC(Br)Cc1ccc(Cl)cc1,O=C[C-](Br)Cc1ccc(Cl)cc1,345.4
silyl,O=CC(Br)C[SiH3],O=C[C-](Br)C[SiH3],349.5
tert-butyl,CC(C)(C)CC(Br)C=O,CC(C)(C)C[C-](Br)C=O,349.8
H,CC(Br)C=O,C[C-](Br)C=O,354.7